**Computed proton affinities (gas phase, 298.15 K, machine-learned potential, ±2 kJ/mol)**

C#CN1CCC(CN)C1

{"ion_formed": "C#CN1CCC(C[NH3+])C1", "atom": "N", "proton_affinity_kj_per_mol": 948.7}
{"ion_formed": "C#C[NH+]1CCC(CN)C1", "atom": "N", "proton_affinity_kj_per_mol": 945.8}

C#CN1CCC(CO)C1

{"ion_formed": "C#C[NH+]1CCC(CO)C1", "atom": "N", "proton_affinity_kj_per_mol": 925.9}